Calculated conformers (gas phase, atoms numbered as in the SMILES, hydrogens last, from a machine-learned potential, ±0.4 kJ/mol)

COC(=O)NC(=S)NCCl

conformer: shape | energy above the lowest (kJ/mol)
1: C1-O2-C3-O4 0°; O2-C3-N5-C6 178°; C3-N5-C6-S7 -177°; N5-C6-N8-C9 -174°; C6-N8-C9-Cl10 87°; hydrogen bond N8-H···O4 1.87 Å | 0.0
2: C1-O2-C3-O4 0°; O2-C3-N5-C6 0°; C3-N5-C6-S7 180°; N5-C6-N8-C9 -180°; C6-N8-C9-Cl10 179° | 24.7
3: C1-O2-C3-O4 -179°; O2-C3-N5-C6 -179°; C3-N5-C6-S7 178°; N5-C6-N8-C9 176°; C6-N8-C9-Cl10 -87°; hydrogen bond N8-H···O4 1.84 Å | 30.2

COC(=O)NC(=S)NCN

1: C1-O2-C3-O4 0°; O2-C3-N5-C6 179°; C3-N5-C6-S7 -180°; N5-C6-N8-C9 179°; C6-N8-C9-N10 -73°; hydrogen bond N8-H···O4 1.89 Å | 0.0
2: C1-O2-C3-O4 0°; O2-C3-N5-C6 -179°; C3-N5-C6-S7 179°; N5-C6-N8-C9 180°; C6-N8-C9-N10 169°; hydrogen bond N8-H···O4 1.93 Å | 11.4
3: C1-O2-C3-O4 0°; O2-C3-N5-C6 -1°; C3-N5-C6-S7 -178°; N5-C6-N8-C9 -179°; C6-N8-C9-N10 -174° | 28.3
4: C1-O2-C3-O4 0°; O2-C3-N5-C6 2°; C3-N5-C6-S7 179°; N5-C6-N8-C9 179°; C6-N8-C9-N10 180° | 30.5

COC(=O)NC(=S)NF

1: C1-O2-C3-O4 -1°; O2-C3-N5-C6 177°; C3-N5-C6-S7 -166°; N5-C6-N8-F9 -165°; hydrogen bond N8-H···O4 1.91 Å | 0.0
2: C1-O2-C3-O4 1°; O2-C3-N5-C6 -177°; C3-N5-C6-S7 -1°; N5-C6-N8-F9 -30° | 11.5
3: C1-O2-C3-O4 -1°; O2-C3-N5-C6 -176°; C3-N5-C6-S7 148°; N5-C6-N8-F9 -40° | 18.2
4: C1-O2-C3-O4 -1°; O2-C3-N5-C6 0°; C3-N5-C6-S7 168°; N5-C6-N8-F9 165° | 18.8
5: C1-O2-C3-O4 5°; O2-C3-N5-C6 7°; C3-N5-C6-S7 -151°; N5-C6-N8-F9 41° | 21.8

COC(=O)NC(=S)NOC(C)=O

1: C1-O2-C3-O4 0°; O2-C3-N5-C6 -175°; C3-N5-C6-S7 169°; N5-C6-N8-O9 170°; C6-N8-O9-C10 -77°; hydrogen bond N8-H···O4 1.90 Å | 0.0
2: C1-O2-C3-O4 0°; O2-C3-N5-C6 176°; C3-N5-C6-S7 -171°; N5-C6-N8-O9 -163°; C6-N8-O9-C10 -97°; hydrogen bond N8-H···O4 1.89 Å | 15.3
3: C1-O2-C3-O4 1°; O2-C3-N5-C6 3°; C3-N5-C6-S7 166°; N5-C6-N8-O9 169°; C6-N8-O9-C10 -135° | 20.4
4: C1-O2-C3-O4 -1°; O2-C3-N5-C6 178°; C3-N5-C6-S7 1°; N5-C6-N8-O9 27°; C6-N8-O9-C10 118° | 29.5

COC(=O)NC(=S)NOc1ccccc1

1: C1-O2-C3-O4 1°; O2-C3-N5-C6 177°; C3-N5-C6-S7 -171°; N5-C6-N8-O9 -166°; C6-N8-O9-C10 -98°; hydrogen bond N8-H···O4 1.90 Å | 0.0
2: C1-O2-C3-O4 0°; O2-C3-N5-C6 176°; C3-N5-C6-S7 -3°; N5-C6-N8-O9 25°; C6-N8-O9-C10 -118° | 20.3
3: C1-O2-C3-O4 0°; O2-C3-N5-C6 175°; C3-N5-C6-S7 -4°; N5-C6-N8-O9 25°; C6-N8-O9-C10 -120° | 20.3
4: C1-O2-C3-O4 -1°; O2-C3-N5-C6 -7°; C3-N5-C6-S7 -3°; N5-C6-N8-O9 24°; C6-N8-O9-C10 -118° | 21.9

COC(=O)NC(=S)Nc1ccc(C(F)(F)F)cc1

1: C1-O2-C3-O4 0°; O2-C3-N5-C6 -180°; C3-N5-C6-S7 180°; N5-C6-N8-C9 180°; C6-N8-C9-C10 1°; hydrogen bond N8-H···O4 1.80 Å | 0.0
2: C1-O2-C3-O4 -1°; O2-C3-N5-C6 -2°; C3-N5-C6-S7 179°; N5-C6-N8-C9 178°; C6-N8-C9-C10 36° | 23.3
3: C1-O2-C3-O4 0°; O2-C3-N5-C6 1°; C3-N5-C6-S7 180°; N5-C6-N8-C9 -180°; C6-N8-C9-C10 -3° | 23.4
4: C1-O2-C3-O4 -179°; O2-C3-N5-C6 180°; C3-N5-C6-S7 -180°; N5-C6-N8-C9 -180°; C6-N8-C9-C10 2°; hydrogen bond N8-H···O4 1.76 Å | 29.2